Calculated conformers (gas phase, atoms numbered as in the SMILES, hydrogens last, machine-learned potential, ±0.4 kJ/mol)

**CNc1ncco1**

| conformer | shape | energy above the lowest (kJ/mol) |
| --- | --- | --- |
| 1 | C1-N2-C3-N4 -15° | 0.00 |
| 2 | C1-N2-C3-N4 157° | 4.02 |

**CNc1ncnc(/C=N/O)c1OCC/C(=N\O)S(=O)(=O)CC=O**

| conformer | shape | energy above the lowest (kJ/mol) |
| --- | --- | --- |
| 1 | C1-N2-C3-N4 10°; N6-C7-C8-N9 168°; C8-N9-O10-H30 173°; C7-C11-O12-C13 79°; C11-O12-C13-C14 -155°; hydrogen bond O10-H···O20 1.98 Å | 0.00 |
| 2 | C1-N2-C3-N4 -1°; N6-C7-C8-N9 -171°; C8-N9-O10-H30 179°; C7-C11-O12-C13 -86°; C11-O12-C13-C14 170°; hydrogen bond N2-H···O20 2.07 Å | 7.29 |
| 3 | C1-N2-C3-N4 1°; N6-C7-C8-N9 168°; C8-N9-O10-H30 -179°; C7-C11-O12-C13 88°; C11-O12-C13-C14 -166°; hydrogen bond N2-H···O20 2.03 Å | 7.60 |
| 4 | C1-N2-C3-N4 14°; N6-C7-C8-N9 144°; C8-N9-O10-H30 174°; C7-C11-O12-C13 -32°; C11-O12-C13-C14 -148°; hydrogen bond N2-H···O20 2.25 Å | 18.77 |
| 5 | C1-N2-C3-N4 -10°; N6-C7-C8-N9 -165°; C8-N9-O10-H30 -171°; C7-C11-O12-C13 -82°; C11-O12-C13-C14 162°; hydrogen bond O10-H···O20 1.96 Å | 19.63 |

**CNc1ncnc(C[C@@H]2SCC[C@H]2C(=O)C2CCCCCCC2)n1**

| conformer | shape | energy above the lowest (kJ/mol) |
| --- | --- | --- |
| 1 | C1-N2-C3-N4 -179°; N6-C7-C8-C9 83°; C7-C8-C9-S10 -170°; C12-C13-C14-O15 -8°; C13-C14-C16-C17 178° | 0.00 |
| 2 | C1-N2-C3-N4 -179°; N6-C7-C8-C9 80°; C7-C8-C9-S10 -170°; C12-C13-C14-O15 89°; C13-C14-C16-C17 -81° | 3.19 |
| 3 | C1-N2-C3-N4 -177°; N6-C7-C8-C9 92°; C7-C8-C9-S10 -174°; C12-C13-C14-O15 -77°; C13-C14-C16-C17 -66° | 3.80 |
| 4 | C1-N2-C3-N4 -9°; N6-C7-C8-C9 145°; C7-C8-C9-S10 -162°; C12-C13-C14-O15 -12°; C13-C14-C16-C17 130° | 4.55 |
| 5 | C1-N2-C3-N4 180°; N6-C7-C8-C9 75°; C7-C8-C9-S10 -175°; C12-C13-C14-O15 77°; C13-C14-C16-C17 -83° | 7.81 |

**CNc1ncnc(CO[C@@]2(B(O)O)C[C@@H](/C=N/O)C[C@@H]2O)n1**

| conformer | shape | energy above the lowest (kJ/mol) |
| --- | --- | --- |
| 1 | C1-N2-C3-N4 -178°; N6-C7-C8-O9 21°; C7-C8-O9-C10 -105°; C8-O9-C10-B11 172°; O9-C10-B11-O12 -11°; hydrogen bond O12-H···O9 2.08 Å; hydrogen bond O21-H···N6 1.96 Å | 0.00 |
| 2 | C1-N2-C3-N4 -1°; N6-C7-C8-O9 164°; C7-C8-O9-C10 159°; C8-O9-C10-B11 69°; O9-C10-B11-O12 25°; hydrogen bond N2-H···O18 2.25 Å; hydrogen bond O13-H···O21 1.94 Å | 5.57 |
| 3 | C1-N2-C3-N4 -7°; N6-C7-C8-O9 172°; C7-C8-O9-C10 -105°; C8-O9-C10-B11 -74°; O9-C10-B11-O12 173°; hydrogen bond O12-H···O21 2.29 Å; hydrogen bond O13-H···O9 2.23 Å | 22.33 |
| 4 | C1-N2-C3-N4 178°; N6-C7-C8-O9 -38°; C7-C8-O9-C10 118°; C8-O9-C10-B11 65°; O9-C10-B11-O12 170° | 49.02 |
| 5 | C1-N2-C3-N4 -3°; N6-C7-C8-O9 58°; C7-C8-O9-C10 -130°; C8-O9-C10-B11 -63°; O9-C10-B11-O12 175° | 54.59 |

**CNc1ncnc(CO[C@@]2(B(O)O)C[C@H](/C=N/O)C[C@@H]2O)n1**

| conformer | shape | energy above the lowest (kJ/mol) |
| --- | --- | --- |
| 1 | C1-N2-C3-N4 -180°; N6-C7-C8-O9 44°; C7-C8-O9-C10 -135°; C8-O9-C10-B11 62°; O9-C10-B11-O12 -161°; hydrogen bond O12-H···O21 1.88 Å; hydrogen bond O13-H···N6 1.93 Å; hydrogen bond O21-H···N17 1.97 Å | 0.00 |
| 2 | C1-N2-C3-N4 180°; N6-C7-C8-O9 -134°; C7-C8-O9-C10 -137°; C8-O9-C10-B11 68°; O9-C10-B11-O12 16°; hydrogen bond O12-H···N22 1.86 Å; hydrogen bond O21-H···O13 1.97 Å | 0.53 |
| 3 | C1-N2-C3-N4 -178°; N6-C7-C8-O9 74°; C7-C8-O9-C10 69°; C8-O9-C10-B11 -94°; O9-C10-B11-O12 -5°; hydrogen bond O21-H···O13 2.07 Å | 19.96 |
| 4 | C1-N2-C3-N4 179°; N6-C7-C8-O9 179°; C7-C8-O9-C10 93°; C8-O9-C10-B11 -143°; O9-C10-B11-O12 -137°; hydrogen bond O12-H···O21 2.02 Å; hydrogen bond O13-H···N22 2.07 Å | 45.02 |
| 5 | C1-N2-C3-N4 178°; N6-C7-C8-O9 -49°; C7-C8-O9-C10 127°; C8-O9-C10-B11 67°; O9-C10-B11-O12 -18° | 55.99 |

**CNc1ncnc(CSc2c[nH]cc2OC)n1**

| conformer | shape | energy above the lowest (kJ/mol) |
| --- | --- | --- |
| 1 | C1-N2-C3-N4 178°; N6-C7-C8-S9 83°; C7-C8-S9-C10 60°; C8-S9-C10-C11 97°; C13-C14-O15-C16 0° | 0.00 |
| 2 | C1-N2-C3-N4 1°; N6-C7-C8-S9 80°; C7-C8-S9-C10 62°; C8-S9-C10-C11 99°; C13-C14-O15-C16 -1° | 2.02 |
| 3 | C1-N2-C3-N4 -179°; N6-C7-C8-S9 -87°; C7-C8-S9-C10 -63°; C8-S9-C10-C11 113°; C13-C14-O15-C16 1° | 2.80 |
| 4 | C1-N2-C3-N4 180°; N6-C7-C8-S9 100°; C7-C8-S9-C10 -60°; C8-S9-C10-C11 115°; C13-C14-O15-C16 -3° | 6.42 |
| 5 | C1-N2-C3-N4 178°; N6-C7-C8-S9 -102°; C7-C8-S9-C10 56°; C8-S9-C10-C11 -113°; C13-C14-O15-C16 4° | 6.54 |